Geometry, computed (isolated molecules, Å, at the energy minimum):

12
C3H7NO
N -1.37 0.33 -0.59
H -0.56 0.59 1.95
H -1.63 -0.15 -1.44
O 0.95 -0.33 -2.04
H 1.74 -1.20 -0.41
H -1.06 1.25 -0.90
H 0.59 1.43 0.91
C 0.25 0.45 1.23
H 1.07 -0.06 1.73
C 0.90 -0.65 -0.88
C -0.26 -0.35 0.04
H -0.61 -1.32 0.41

Structure: C[C@@H](N)C=O

22
C7H14O
C 1.07 1.64 0.13
H 0.37 -0.29 -3.43
C -0.07 -0.07 -1.32
H -0.89 -2.10 0.64
H 0.65 -2.13 1.50
H -1.49 1.60 1.09
H 1.55 -0.40 0.06
H 1.65 -0.87 -2.36
H -0.82 0.70 -1.48
H -2.08 0.36 2.19
C -0.32 -1.65 1.46
H -0.85 -1.87 2.38
H -2.19 0.11 0.45
C 0.63 0.20 0.01
H 1.71 1.85 1.01
O 0.76 2.53 -0.61
H -0.59 -1.03 -1.26
C -1.57 0.52 1.25
C 0.90 -0.09 -2.49
H 1.41 0.86 -2.59
H 0.36 0.25 2.12
C -0.19 -0.14 1.26

Structure: CC[C@@H](C=O)C(C)C

16
C5H7F3O
F -1.88 -1.71 -1.33
F -0.73 -2.48 0.31
C -0.61 0.77 -1.37
H -1.55 0.71 -1.94
H 0.75 2.12 0.79
H -1.34 0.02 0.47
H 0.03 1.23 2.14
H 1.64 -0.03 -0.14
H 1.78 1.31 1.96
C -0.71 -1.60 -0.69
H 0.95 -0.91 1.21
O 0.25 1.55 -1.67
C 0.84 1.23 1.41
C 0.82 -0.04 0.57
F 0.25 -1.98 -1.54
C -0.49 -0.19 -0.19

Structure: CC[C@@H](C=O)C(F)(F)F

17
C5H9NO2
C 0.30 -1.64 -0.74
H 2.02 1.19 2.04
C -0.27 -0.35 -1.30
C 0.93 1.12 0.34
O 1.78 1.56 -0.41
H 0.40 0.05 -2.07
C -1.55 0.32 0.70
H -0.33 -2.05 0.05
C -0.44 0.74 -0.23
O -1.48 0.12 1.89
H -1.23 -0.53 -1.77
H 1.29 -1.48 -0.31
N 1.13 0.93 1.66
H 0.38 0.59 2.24
H -2.51 0.18 0.18
H -0.80 1.64 -0.74
H 0.39 -2.39 -1.52

Structure: CC[C@@H](C=O)C(N)=O